## Computed geometry and vibrations (isolated molecules, Å, at the energy minimum)

### C=C(C)/C=C(/O)Cc1ccc(C#N)cc1, C13H13NO

Frequencies (harmonic, cm-1): 18, 46, 51, 89, 119, 146, 165, 183, 199, 263, 295, 357, 364, 404, 408, 428, 450, 486, 504, 548, 551, 571, 601, 655, 710, 722, 763, 826, 843, 858, 864, 878, 917, 918, 955, 983, 998, 1022, 1028, 1042, 1071, 1128, 1168, 1200, 1218, 1228, 1230, 1244, 1305, 1328, 1333, 1359, 1413, 1438, 1446, 1459, 1474, 1488, 1501, 1547, 1610, 1659, 1683, 1716, 2280, 3031, 3042, 3093, 3113, 3122, 3130, 3147, 3181, 3201, 3209, 3216, 3240, 3816
Zero-point energy: 593.9 kJ/mol
Entropy at 298.15 K (vibrations below 60 cm^-1 counted as 60): 501.3 J/(mol K)
Rotational constants (GHz): 1.295, 0.287, 0.253

28
C13H13NO
C 0.049 -1.038 0.820
H -1.899 3.526 -2.603
C 0.558 -0.782 2.096
H -1.577 2.962 -0.145
H -2.077 -0.933 0.967
H 0.124 0.769 -3.324
C -0.050 0.922 -2.268
C 1.999 -2.394 0.341
C -1.342 1.937 -0.425
H -1.606 2.297 -3.839
C -1.281 -0.474 0.374
C 2.500 -2.123 1.614
H -2.964 2.136 -2.713
C 0.782 -1.850 -0.045
H 2.562 -3.021 -0.335
H -0.003 -0.158 2.777
C -1.047 1.710 -1.846
H -1.444 -0.728 -0.671
H 0.396 -2.057 -1.034
H 0.623 0.441 -1.573
C -1.415 1.008 0.538
C 1.775 -1.315 2.492
C -1.926 2.455 -2.811
H -1.745 2.285 1.921
H 2.167 -1.113 3.478
C 3.760 -2.673 2.021
N 4.778 -3.117 2.351
O -1.696 1.328 1.841

### CC(=O)O[C@H](F)CN(C)C, C6H12FNO2

Frequencies (harmonic, cm-1): 40, 61, 70, 88, 132, 184, 228, 259, 263, 322, 345, 405, 424, 489, 527, 538, 601, 644, 875, 893, 963, 1032, 1070, 1073, 1076, 1088, 1107, 1126, 1154, 1193, 1240, 1271, 1312, 1316, 1369, 1397, 1418, 1444, 1459, 1474, 1481, 1488, 1492, 1497, 1505, 1516, 1518, 1812, 2945, 2948, 2953, 3067, 3081, 3091, 3093, 3129, 3136, 3145, 3148, 3184
Zero-point energy: 485.7 kJ/mol
Entropy at 298.15 K (vibrations below 60 cm^-1 counted as 60): 444.9 J/(mol K)
Rotational constants (GHz): 1.607, 0.948, 0.760

22
C6H12FNO2
C -1.623 -0.369 1.938
H 1.598 1.121 -0.261
C 0.706 -0.231 -2.048
H -2.653 -0.171 1.648
H 1.129 -2.040 -3.097
F 2.848 -0.233 0.505
H -0.557 -1.810 -2.650
H 0.123 -0.859 -3.986
C 0.333 -1.305 -3.021
H 1.015 0.489 2.131
O 0.545 0.948 -2.209
H -0.352 2.028 0.000
H -0.701 2.158 1.744
C -0.947 1.621 0.815
N -0.726 0.189 0.941
C 1.580 0.103 0.115
H -1.482 -1.446 1.999
C 0.649 -0.113 1.285
O 1.242 -0.778 -0.928
H -1.458 0.062 2.938
H 0.725 -1.165 1.560
H -1.994 1.800 0.582

### CC(=O)OCC(=S)OCC(F)(F)F, C6H7F3O3S

Frequencies (harmonic, cm-1): 22, 40, 59, 63, 78, 95, 109, 178, 209, 240, 296, 310, 367, 414, 487, 496, 542, 569, 575, 605, 668, 705, 762, 851, 878, 982, 1002, 1038, 1062, 1071, 1143, 1202, 1210, 1230, 1265, 1296, 1307, 1316, 1340, 1402, 1417, 1451, 1465, 1481, 1487, 1493, 1816, 3066, 3077, 3083, 3136, 3144, 3144, 3184
Zero-point energy: 358.5 kJ/mol
Entropy at 298.15 K (vibrations below 60 cm^-1 counted as 60): 498.2 J/(mol K)
Rotational constants (GHz): 1.763, 0.284, 0.272

20
C6H7F3O3S
C 3.347 -2.041 1.025
H -2.168 1.971 0.890
C -0.015 -1.267 -0.150
H -1.036 2.634 -0.308
C -1.815 1.895 -0.137
H 4.323 -1.844 0.596
H 3.190 -3.109 1.151
O 1.055 -1.857 0.552
C 2.289 -1.461 0.142
H 3.272 -1.573 2.005
F -3.949 1.263 -0.910
H -0.887 -1.892 0.029
F -2.584 2.085 -2.357
H 0.189 -1.225 -1.219
F -3.458 3.363 -0.854
S 0.417 0.933 1.520
O 2.464 -0.740 -0.802
C -0.326 0.133 0.326
O -1.343 0.588 -0.415
C -2.964 2.143 -1.083

### C=CC[C@H](N)C(=O)NCO, C6H12N2O2

Frequencies (harmonic, cm-1): 42, 59, 88, 110, 121, 203, 230, 259, 314, 321, 425, 470, 503, 520, 562, 598, 621, 696, 819, 838, 885, 907, 937, 942, 1012, 1034, 1070, 1074, 1093, 1106, 1167, 1197, 1242, 1265, 1293, 1315, 1319, 1360, 1409, 1417, 1447, 1456, 1483, 1509, 1550, 1665, 1691, 1722, 3048, 3060, 3064, 3108, 3138, 3146, 3154, 3233, 3488, 3586, 3612, 3786
Zero-point energy: 495.2 kJ/mol
Entropy at 298.15 K (vibrations below 60 cm^-1 counted as 60): 436.5 J/(mol K)
Rotational constants (GHz): 2.604, 0.700, 0.671

22
C6H12N2O2
H 3.471 1.033 -1.484
H -1.009 -0.397 -2.529
N -1.339 0.870 0.803
O -0.233 -0.846 1.762
H -1.756 1.184 -0.058
H 2.116 0.219 0.365
O -2.571 0.538 2.802
H -0.805 1.580 2.662
C 1.054 -1.366 -0.735
C -0.637 -0.278 0.753
C 2.782 0.211 -1.619
N -0.777 0.094 -1.678
H 1.210 -2.090 0.064
H 1.179 -1.872 -1.694
H 2.735 -0.242 -2.601
H 0.008 0.699 -1.893
C -1.717 1.395 2.094
H -2.046 -0.244 3.001
H -1.063 -1.714 -0.707
C -0.392 -0.855 -0.638
H -2.249 2.329 1.941
C 2.040 -0.248 -0.612

### C[Si](C)(C)COCCCO, C7H18O2Si

Frequencies (harmonic, cm-1): 20, 44, 64, 98, 117, 140, 152, 156, 161, 189, 194, 209, 234, 249, 331, 342, 398, 510, 531, 618, 679, 687, 698, 716, 720, 779, 825, 830, 866, 885, 886, 915, 924, 985, 1059, 1117, 1144, 1153, 1232, 1245, 1256, 1290, 1292, 1296, 1299, 1314, 1379, 1398, 1427, 1457, 1460, 1461, 1462, 1468, 1471, 1477, 1478, 1486, 1517, 1529, 2962, 2980, 2984, 3002, 3022, 3028, 3028, 3029, 3044, 3092, 3096, 3109, 3111, 3111, 3112, 3113, 3118, 3766
Zero-point energy: 640.2 kJ/mol
Entropy at 298.15 K (vibrations below 60 cm^-1 counted as 60): 507.2 J/(mol K)
Rotational constants (GHz): 1.894, 0.538, 0.493

28
C7H18O2Si
H 3.590 0.173 -1.677
Si 1.240 -0.531 -1.289
C 1.075 0.402 0.345
H 1.604 1.364 0.306
C -2.014 1.454 2.063
H -2.250 -0.547 2.814
O -2.842 -0.487 0.827
O -0.306 0.623 0.610
H -0.077 0.713 2.654
C 0.455 0.489 -2.637
C -0.525 1.298 1.840
H 0.527 -0.011 -3.603
H -1.968 -0.403 0.430
H 0.468 -2.759 -2.039
H 0.801 -2.762 -0.308
H -0.689 -2.047 -0.918
H 0.938 1.463 -2.727
H 3.527 -1.363 -0.812
C -2.748 0.123 2.101
H -0.025 2.273 1.812
C 3.063 -0.780 -1.608
H -0.600 0.658 -2.421
H -2.442 2.077 1.276
H -3.770 0.268 2.447
H 3.223 -1.315 -2.545
H 1.526 -0.172 1.167
H -2.158 1.972 3.014
C 0.375 -2.174 -1.122